Calculated proton affinities of CN(C)C1=CC1 (gas phase, 298.15 K, ±0.018 eV)

ion formed,atom,proton affinity (eV)
C[NH+](C)C1=CC1,N,9.227